Reaction thermochemistry, computed (isolated molecules, 298.15 K, ±3 kJ/mol)

reaction: reaction enthalpy (kJ/mol)
- NC(=O)Cc1ncon1 + methane (C) -> CCc1ncon1 + formamide (NC=O): 33
- NC(=O)Cc1ncon1 + water (O) -> ammonia (N) + O=C(O)Cc1ncon1: 13